Conformers, computed (isolated molecules, atoms numbered as in the SMILES, hydrogens last, ±0.4 kJ/mol)

**C[C@](CO)(CC=O)c1ncn(B(O)O)n1**

conformer	shape	energy above the lowest (kJ/mol)
1	C1-C2-C3-O4 52°; C2-C3-O4-H21 56°; C1-C2-C5-C6 -64°; C2-C5-C6-O7 -146°; C1-C2-C8-N9 -77°; hydrogen bond O4-H···N9 2.04 Å	0.0
2	C1-C2-C3-O4 -178°; C2-C3-O4-H21 -71°; C1-C2-C5-C6 -177°; C2-C5-C6-O7 -145°; C1-C2-C8-N9 -125°; hydrogen bond O4-H···N9 2.10 Å	0.2
3	C1-C2-C3-O4 -178°; C2-C3-O4-H21 -71°; C1-C2-C5-C6 -54°; C2-C5-C6-O7 124°; C1-C2-C8-N9 -50°	7.7
4	C1-C2-C3-O4 -60°; C2-C3-O4-H21 -176°; C1-C2-C5-C6 -60°; C2-C5-C6-O7 130°; C1-C2-C8-N9 174°	10.2
5	C1-C2-C3-O4 -62°; C2-C3-O4-H21 178°; C1-C2-C5-C6 -66°; C2-C5-C6-O7 -151°; C1-C2-C8-N9 -57°; hydrogen bond O14-H···N15 2.27 Å	28.9

**CS(=O)(=O)/C=C\[C@H]1C[C@H]1CCO**

conformer	shape	energy above the lowest (kJ/mol)
1	C1-S2-C5-C6 128°; C5-C6-C7-C8 179°; C8-C9-C10-C11 166°; C9-C10-C11-O12 -63°; C10-C11-O12-H26 64°; hydrogen bond O12-H···O4 2.04 Å	0.0
2	C1-S2-C5-C6 -84°; C5-C6-C7-C8 169°; C8-C9-C10-C11 161°; C9-C10-C11-O12 -69°; C10-C11-O12-H26 74°; hydrogen bond O12-H···O3 2.07 Å	5.1
3	C1-S2-C5-C6 -87°; C5-C6-C7-C8 178°; C8-C9-C10-C11 144°; C9-C10-C11-O12 48°; C10-C11-O12-H26 -94°; hydrogen bond O12-H···O4 2.08 Å	6.5
4	C1-S2-C5-C6 76°; C5-C6-C7-C8 154°; C8-C9-C10-C11 165°; C9-C10-C11-O12 -62°; C10-C11-O12-H26 -174°	13.2
5	C1-S2-C5-C6 -94°; C5-C6-C7-C8 152°; C8-C9-C10-C11 150°; C9-C10-C11-O12 179°; C10-C11-O12-H26 179°	13.7

**CS(=O)(=O)/C=C\[C@H]1C[C@@H]1CCO**

conformer	shape	energy above the lowest (kJ/mol)
1	C1-S2-C5-C6 110°; C5-C6-C7-C8 171°; C8-C9-C10-C11 -160°; C9-C10-C11-O12 49°; C10-C11-O12-H26 46°; hydrogen bond O12-H···O3 2.09 Å	0.0
2	C1-S2-C5-C6 -83°; C5-C6-C7-C8 157°; C8-C9-C10-C11 -146°; C9-C10-C11-O12 -63°; C10-C11-O12-H26 167°	8.1
3	C1-S2-C5-C6 -179°; C5-C6-C7-C8 163°; C8-C9-C10-C11 -143°; C9-C10-C11-O12 80°; C10-C11-O12-H26 -92°; hydrogen bond O12-H···O4 1.94 Å	9.4
4	C1-S2-C5-C6 -77°; C5-C6-C7-C8 179°; C8-C9-C10-C11 -39°; C9-C10-C11-O12 -67°; C10-C11-O12-H26 -27°; hydrogen bond O12-H···O3 2.02 Å	11.2
5	C1-S2-C5-C6 -162°; C5-C6-C7-C8 -102°; C8-C9-C10-C11 -155°; C9-C10-C11-O12 64°; C10-C11-O12-H26 -87°; hydrogen bond O12-H···O3 1.94 Å	14.3

**c1cc2cc(SCC3CCCC3)ccc2cn1**

conformer	shape	energy above the lowest (kJ/mol)
1	C4-C5-S6-C7 1°; C5-S6-C7-C8 179°; S6-C7-C8-C9 -179°	0.0
2	C4-C5-S6-C7 122°; C5-S6-C7-C8 -61°; S6-C7-C8-C9 -177°	1.9
3	C4-C5-S6-C7 127°; C5-S6-C7-C8 -62°; S6-C7-C8-C9 -178°	2.0
4	C4-C5-S6-C7 130°; C5-S6-C7-C8 -81°; S6-C7-C8-C9 67°	3.7
5	C4-C5-S6-C7 138°; C5-S6-C7-C8 -169°; S6-C7-C8-C9 -65°	6.2

**CC(=O)Oc1cc(Cl)c(C(N)=O)o1**

conformer	shape	energy above the lowest (kJ/mol)
1	C1-C2-O4-C5 -180°; C2-O4-C5-C6 0°; C7-C9-C10-N11 -179°; C9-C10-N11-H18 -179°	0.0
2	C1-C2-O4-C5 179°; C2-O4-C5-C6 1°; C7-C9-C10-N11 1°; C9-C10-N11-H18 -178°	0.6
3	C1-C2-O4-C5 -179°; C2-O4-C5-C6 -106°; C7-C9-C10-N11 178°; C9-C10-N11-H18 -11°	2.4
4	C1-C2-O4-C5 -176°; C2-O4-C5-C6 -102°; C7-C9-C10-N11 1°; C9-C10-N11-H18 178°	4.5

19
CC(=O)Oc1cc(Cl)c(C(N)=O)o1 conformer 1, 0.0 kJ/mol
C 2.0402 1.8214 -2.6985
C 0.9034 0.9242 -2.3300
O 0.1241 0.4050 -3.0710
O 0.8689 0.7657 -0.9642
C -0.0823 -0.0173 -0.4112
C -1.1189 -0.7723 -0.8534
C -1.6831 -1.3248 0.3398
Cl -3.0268 -2.3625 0.3773
C -0.9591 -0.8707 1.3977
C -1.0517 -1.0853 2.8488
N -0.1210 -0.4205 3.5813
O -1.9054 -1.8031 3.3321
O 0.0439 -0.0511 0.9256
H 1.9175 2.7865 -2.2121
H 2.9748 1.3891 -2.3483
H 2.0611 1.9419 -3.7750
H -1.4411 -0.9216 -1.8636
H -0.1276 -0.5511 4.5749
H 0.5831 0.1464 3.1500

19
CC(=O)Oc1cc(Cl)c(C(N)=O)o1 conformer 2, 0.6 kJ/mol
C 0.6864 2.6232 3.0246
C -0.1814 1.9683 1.9997
O -1.3405 2.1748 1.7963
O 0.5597 1.0538 1.2904
C -0.0302 0.3335 0.3148
C -1.2688 0.2597 -0.2388
C -1.1264 -0.7509 -1.2360
Cl -2.3989 -1.2666 -2.2569
C 0.1593 -1.2047 -1.2136
C 0.9610 -2.2089 -1.9447
N 0.3032 -2.8804 -2.9230
O 2.1297 -2.3979 -1.6742
O 0.8356 -0.5208 -0.2412
H 1.5327 3.1014 2.5369
H 0.1007 3.3541 3.5692
H 1.0778 1.8699 3.7047
H -2.1433 0.8238 0.0138
H 0.8153 -3.5897 -3.4131
H -0.6718 -2.7425 -3.1089

19
CC(=O)Oc1cc(Cl)c(C(N)=O)o1 conformer 3, 2.4 kJ/mol
C -0.4463 -3.6988 -0.0754
C 0.1779 -2.3432 -0.0477
O 1.1752 -1.9855 -0.5931
O -0.5862 -1.4917 0.7387
C -0.1313 -0.2225 0.8336
C 0.4784 0.4339 1.8449
C 0.6412 1.7684 1.3610
Cl 1.3654 3.0340 2.2318
C 0.1206 1.8164 0.1030
C 0.0159 2.8887 -0.8988
N -0.5460 2.5110 -2.0776
O 0.3932 4.0190 -0.6601
O -0.3672 0.5727 -0.2245
H -0.5310 -4.0807 0.9395
H -1.4507 -3.6264 -0.4865
H 0.1626 -4.3607 -0.6795
H 0.7769 0.0392 2.7977
H -0.7111 1.5442 -2.2840
H -0.5376 3.1820 -2.8231

19
CC(=O)Oc1cc(Cl)c(C(N)=O)o1 conformer 4, 4.5 kJ/mol
C 1.6505 2.5403 2.5630
C 0.7643 1.4906 1.9804
O -0.3658 1.2439 2.2634
O 1.4571 0.7853 1.0026
C 0.7349 -0.1367 0.3320
C 0.6750 -1.4836 0.4453
C -0.2217 -1.8742 -0.5910
Cl -0.6704 -3.4939 -0.9130
C -0.6314 -0.7470 -1.2453
C -1.5251 -0.4279 -2.3813
N -2.1402 -1.4918 -2.9556
O -1.6740 0.7159 -2.7595
O -0.0273 0.3304 -0.6654
H 1.8919 3.2682 1.7912
H 1.1395 3.0246 3.3864
H 2.5821 2.0915 2.8993
H 1.1810 -2.1099 1.1553
H -2.7779 -1.3012 -3.7059
H -2.0426 -2.4244 -2.6021

**C=C(c1cnc(/N=N/c2ncccn2)[nH]1)[Si](C)(C)C**

conformer	shape	energy above the lowest (kJ/mol)
1	C1-C2-C3-C4 173°; N5-C6-N7-N8 179°; N7-N8-C9-N10 -39°; C1-C2-Si16-C17 3°	0.0
2	C1-C2-C3-C4 -170°; N5-C6-N7-N8 -179°; N7-N8-C9-N10 -34°; C1-C2-Si16-C17 -3°	0.1
3	C1-C2-C3-C4 -35°; N5-C6-N7-N8 180°; N7-N8-C9-N10 -148°; C1-C2-Si16-C17 -119°	3.2
4	C1-C2-C3-C4 36°; N5-C6-N7-N8 -179°; N7-N8-C9-N10 -144°; C1-C2-Si16-C17 -117°	3.4